Computed bonds broken and formed (gas phase, 298.15 K, bond dissociation enthalpies in kJ/mol, from a machine-learned potential, ±2 kJ/mol):

C=CCCC(C)C=C + chloromethane, CCl → C=CC(C)CC(C)C=C + hydrogen chloride, Cl; broken C-H in C=CCCC(C)C=C 358.5, C-Cl in chloromethane, CCl 349.7; formed C-C in C=CC(C)CC(C)C=C 315.1, H-Cl in hydrogen chloride, Cl 431.1; ΔH 708.2 - 746.2 = -38.0 kJ/mol